**Bond dissociation enthalpies (calculated, isolated molecules, 298.15 K, from a machine-learned potential, ±2 kJ/mol)**

**Cc1ccc(N(C)C)cc1N**

| bond | radicals formed | bond dissociation enthalpy (kJ/mol) |
| --- | --- | --- |
| C-H | Cc1c[c]c(N(C)C)cc1N + [H] (hydrogen atom) | 468.9 |
| C-H | Cc1[c]cc(N(C)C)cc1N + [H] (hydrogen atom) | 468.7 |
| C-H | Cc1ccc(N(C)C)[c]c1N + [H] (hydrogen atom) | 467.8 |
| C-C | [CH3] (methyl radical) + CN(C)c1cc[c]c(N)c1 | 438.5 |
| C-N | Cc1[c]cc(N(C)C)cc1 + [NH2] (amino radical) | 435.1 |
| C-N | Cc1cc[c]cc1N + C[N]C | 392.9 |
| C-H | [CH2]N(C)c1ccc(C)c(N)c1 + [H] (hydrogen atom) | 375.6 |
| N-H | Cc1ccc(N(C)C)cc1[NH] + [H] (hydrogen atom) | 375.2 |
| C-H | [CH2]c1ccc(N(C)C)cc1N + [H] (hydrogen atom) | 369.0 |
| C-N | C[N]c1ccc(C)c(N)c1 + [CH3] (methyl radical) | 286.8 |

**Cc1ccc(S)c(C(F)(F)F)c1**

| bond | radicals formed | bond dissociation enthalpy (kJ/mol) |
| --- | --- | --- |
| C-F | Cc1ccc(S)c([C](F)F)c1 + [F] (fluorine atom) | 501.9 |
| C-H | Cc1[c]c(C(F)(F)F)c(S)cc1 + [H] (hydrogen atom) | 474.4 |
| C-H | Cc1c[c]c(S)c(C(F)(F)F)c1 + [H] (hydrogen atom) | 473.4 |
| C-H | Cc1[c]cc(S)c(C(F)(F)F)c1 + [H] (hydrogen atom) | 472.4 |
| C-C | Cc1c[c]c(S)cc1 + F[C](F)F | 454.1 |
| C-C | [CH3] (methyl radical) + FC(F)(F)c1c[c]ccc1S | 437.7 |
| C-H | [CH2]c1ccc(S)c(C(F)(F)F)c1 + [H] (hydrogen atom) | 372.3 |
| C-S | Cc1cc[c]c(C(F)(F)F)c1 + [SH] (sulfanyl radical) | 364.1 |
| S-H | Cc1ccc([S])c(C(F)(F)F)c1 + [H] (hydrogen atom) | 341.2 |

**FC(F)(F)c1ccc(Br)c(S)c1**

| bond | radicals formed | bond dissociation enthalpy (kJ/mol) |
| --- | --- | --- |
| C-F | [F] (fluorine atom) + F[C](F)c1ccc(Br)c(S)c1 | 497.2 |
| C-H | FC(F)(F)c1[c]cc(Br)c(S)c1 + [H] (hydrogen atom) | 481.4 |
| C-H | FC(F)(F)c1[c]c(S)c(Br)cc1 + [H] (hydrogen atom) | 479.3 |
| C-H | FC(F)(F)c1c[c]c(Br)c(S)c1 + [H] (hydrogen atom) | 477.1 |
| C-C | F[C](F)F + Sc1c[c]ccc1Br | 460.6 |
| C-S | FC(F)(F)c1c[c]c(Br)cc1 + [SH] (sulfanyl radical) | 372.7 |
| S-H | FC(F)(F)c1ccc(Br)c([S])c1 + [H] (hydrogen atom) | 348.4 |
| C-Br | FC(F)(F)c1cc[c]c(S)c1 + [Br] (bromine atom) | 342.6 |

**Fc1ccc(Cc2ccccc2)c(Cl)c1**

| bond | radicals formed | bond dissociation enthalpy (kJ/mol) |
| --- | --- | --- |
| C-F | [F] (fluorine atom) + Clc1c[c]ccc1Cc1ccccc1 | 527.8 |
| C-H | Fc1[c]c(Cl)c(Cc2ccccc2)cc1 + [H] (hydrogen atom) | 488.3 |
| C-H | Fc1[c]cc(Cc2ccccc2)c(Cl)c1 + [H] (hydrogen atom) | 483.2 |
| C-H | Fc1c[c]c(Cc2ccccc2)c(Cl)c1 + [H] (hydrogen atom) | 473.6 |
| C-H | Fc1ccc(Cc2cc[c]cc2)c(Cl)c1 + [H] (hydrogen atom) | 472.7 |
| C-H | Fc1ccc(Cc2[c]cccc2)c(Cl)c1 + [H] (hydrogen atom) | 472.0 |
| C-H | Fc1ccc(Cc2c[c]ccc2)c(Cl)c1 + [H] (hydrogen atom) | 471.4 |
| C-Cl | Fc1c[c]c(Cc2ccccc2)cc1 + [Cl] (chlorine atom) | 406.4 |
| C-C | Fc1cc[c]c(Cl)c1 + [CH2]c1ccccc1 (benzyl radical) | 392.5 |
| C-C | [CH2]c1ccc(F)cc1Cl + [c]1ccccc1 (phenyl radical) | 381.4 |
| C-H | Fc1ccc([CH]c2ccccc2)c(Cl)c1 + [H] (hydrogen atom) | 351.6 |